Electron affinities of radicals, computed (gas phase, 298.15 K, ±2 kJ/mol)

radical: anion | electron affinity (kJ/mol)
C=CCC(C[NH])C(=C)C: C=CCC(C[NH-])C(=C)C | 96.9
C=C[C](O)C(=O)OCC(C)C: C=C[C-](O)C(=O)OCC(C)C | 141.2
[CH2]C(=O)c1cnc(N)cn1: [CH2-]C(=O)c1cnc(N)cn1 | 196.7
O=C(Cl)[CH]Oc1ccccc1: O=C(Cl)[CH-]Oc1ccccc1 | 241.0
[CH2]S(=O)(=O)CN=CCCl: [CH2-]S(=O)(=O)CN=CCCl | 241.7
C=CC([O])C(=O)OCC(C)C: C=CC([O-])C(=O)OCC(C)C | 252.5
CC(=O)c1cnc([NH])cn1: CC(=O)c1cnc([NH-])cn1 | 283.9